Distorted molecules, calculated positions (Å) and forces (kJ/mol/Å, ±0.9). Atoms in the order of the SMILES, hydrogens last

# N#CCC/C=C\[SiH3]

Energy above the relaxed shape: 645.3 kJ/mol

atom x y z Fx Fy Fz
N1 2.338 -0.840 -0.796 574.9 -192.6 520.1
C2 1.592 -0.681 -1.593 -720.2 457.7 -458.1
C3 0.176 0.084 -1.988 186.8 -1388.7 771.5
C4 -0.606 0.687 -0.923 -1357.4 -1516.7 -770.4
C5 -1.130 -0.540 0.053 191.9 352.5 131.6
C6 -0.649 -0.535 1.376 16.6 227.7 -508.7
Si7 0.606 0.540 2.224 226.1 75.6 25.9
H8 0.256 0.563 -2.719 172.3 694.6 -1070.8
H9 -0.171 -1.043 -2.313 -66.3 286.4 26.3
H10 -0.079 1.251 -0.599 948.2 1287.1 764.1
H11 -1.496 0.877 -1.751 142.1 91.8 290.7
H12 -1.891 -1.239 -0.363 82.5 55.1 43.2
H13 -1.000 -1.337 1.828 -139.2 -347.4 273.5
H14 -0.051 1.191 3.430 30.3 -35.1 -56.4
H15 1.219 1.735 1.309 -88.5 -146.0 95.0
H16 1.955 -0.291 2.769 -200.2 98.3 -77.6

# CC(=O)[C@@H]1CC[C@@H]1c1ccc(N)cc1

Energy above the relaxed shape: 50.1 kJ/mol

atom x y z Fx Fy Fz
C1 1.337 0.592 -2.227 -64.3 -86.4 194.3
C2 0.193 1.442 -1.716 107.8 188.8 72.2
O3 0.458 2.566 -1.263 -80.8 -139.3 -52.4
C4 -1.221 0.870 -1.735 184.1 99.1 -15.1
C5 -2.290 1.907 -1.430 -7.4 44.4 -6.7
C6 -2.216 1.466 0.045 -153.3 9.9 19.0
C7 -1.530 0.177 -0.412 10.9 -58.6 118.6
C8 -0.460 -0.446 0.442 52.6 65.4 14.4
C9 -0.318 -1.810 0.508 -26.3 -203.7 -11.4
C10 0.686 -2.477 1.254 -98.0 177.2 -117.1
C11 1.603 -1.686 1.907 95.4 -83.0 165.0
N12 2.643 -2.311 2.635 123.8 422.9 -1.6
C13 1.478 -0.303 1.928 -84.2 1.1 -100.4
C14 0.476 0.303 1.178 1.2 66.6 14.9
H15 1.182 0.406 -3.249 5.2 -27.2 -140.0
H16 2.313 1.012 -1.998 -20.6 24.9 -16.6
H17 1.261 -0.384 -1.690 9.9 45.5 -45.8
H18 -1.258 0.270 -2.604 -45.9 -71.2 -99.1
H19 -3.223 1.628 -1.893 -31.7 3.0 -11.7
H20 -2.040 2.955 -1.646 -7.1 -40.8 2.7
H21 -1.595 2.144 0.588 55.9 17.5 38.8
H22 -3.180 1.359 0.591 64.9 0.5 -33.3
H23 -2.271 -0.590 -0.596 -27.7 -11.8 -7.2
H24 -1.040 -2.445 -0.038 39.5 39.0 29.2
H25 0.767 -3.531 1.251 -0.7 -81.2 2.6
H26 2.494 -3.193 2.930 -79.8 -329.5 82.4
H27 3.044 -1.761 3.428 -65.5 -53.7 -128.4
H28 2.152 0.303 2.481 50.4 30.4 37.0
H29 0.436 1.400 1.181 -8.5 -49.6 -4.3

# FC[C@@H](F)CS

Energy above the relaxed shape: 391.3 kJ/mol

atom x y z Fx Fy Fz
F1 1.709 0.977 0.374 -172.8 -56.1 -168.5
C2 0.697 0.973 -0.676 63.4 -282.0 -25.8
C3 -0.223 -0.352 -0.771 2048.7 -261.1 1430.3
F4 0.806 -1.358 -1.321 -243.0 148.8 41.5
C5 -0.377 -0.864 0.870 -636.8 -87.5 -856.9
S6 -1.525 0.182 1.555 -218.4 66.0 133.0
H7 1.191 1.060 -1.660 -7.7 33.7 71.6
H8 0.025 1.711 -0.419 -96.3 200.5 23.5
H9 -0.881 -0.251 -1.276 -1437.7 153.0 -1060.2
H10 0.405 -1.069 1.354 644.9 -75.4 319.9
H11 -0.836 -1.875 0.638 1.6 106.6 75.6
H12 -0.723 1.166 1.878 53.9 53.3 16.0

# O=C(C[C@@H]1CO1)OC[SiH3]

Energy above the relaxed shape: 33.7 kJ/mol

atom x y z Fx Fy Fz
O1 -1.452 0.409 0.378 -344.5 97.0 17.4
C2 -0.328 0.124 0.256 268.4 42.9 57.8
C3 0.830 1.054 0.583 40.9 -55.6 -90.7
C4 0.420 2.391 1.018 -164.5 146.7 137.8
C5 0.213 3.531 0.100 45.2 -109.6 36.0
O6 1.375 3.440 0.967 -15.3 11.5 -52.7
O7 0.090 -1.069 -0.110 103.2 -102.0 -64.6
C8 -0.916 -2.038 -0.472 -123.0 81.0 207.3
Si9 -0.053 -3.587 -0.965 -107.4 -145.4 17.5
H10 1.458 0.602 1.332 19.4 -33.2 29.9
H11 1.458 1.173 -0.297 9.1 -18.6 -18.5
H12 -0.178 2.430 1.959 42.6 -15.2 -77.7
H13 0.415 3.326 -0.942 9.4 23.7 -7.9
H14 -0.518 4.292 0.319 8.3 11.7 15.7
H15 -1.539 -1.627 -1.258 -10.6 2.5 -21.3
H16 -1.620 -2.143 0.447 103.2 -12.4 -148.8
H17 0.748 -3.399 -2.137 50.3 20.5 -56.9
H18 -1.179 -4.555 -1.312 57.0 42.1 14.5
H19 0.728 -4.183 0.129 8.2 12.4 5.5